# Bonds broken and formed, calculated (isolated molecules, 298.15 K, bond dissociation enthalpies in kcal/mol, ±0.5 kcal/mol)

CC(=O)OC(C)Cl + C -> CC(=O)OC(C)(C)Cl + [H][H]: ΔH 10.9 kcal/mol
  broken: C-H in CC(=O)OC(C)Cl 99.3, C-H in C 104.7
  formed: C-C in CC(=O)OC(C)(C)Cl 89.0, H-H in [H][H] 104.1